Computed reaction energies (isolated molecules, 298.15 K, from a machine-learned potential, ±3 kJ/mol)

reaction: type | ΔH (kJ/mol)
C#CC(CCCC)CN(C)C + chlorine, ClCl -> C#CC(Cl)(CCCC)CN(C)C + hydrogen chloride, Cl: chlorination of a saturated carbon | -118.4
C#CC(CCCC)CN(C)C + chlorine, ClCl -> C#CC(CCC(C)Cl)CN(C)C + hydrogen chloride, Cl: chlorination of a saturated carbon | -136.6
C#CC(CCCO)CN(C)C + chlorine, ClCl -> C#CC(CN(C)C)C(Cl)CCO + hydrogen chloride, Cl: chlorination of a saturated carbon | -125.3
C#CC(CCCO)CN(C)C + methane, C -> C#CC(C)CN(C)C + 1-propanol, CCCO: exchange of groups with methane | 9.7
C#CC(CCNC(C)=O)CNC(C)=O + hydrogen, [H][H] -> C=CC(CCNC(C)=O)CNC(C)=O: hydrogenation of the C#C bond to C=C | -165.8
C#CC(CCNC(C)=O)CNC(C)=O + chlorine, ClCl -> C#CC(Cl)(CCNC(C)=O)CNC(C)=O + hydrogen chloride, Cl: chlorination of a saturated carbon | -105.0
C#CC(CCS)CSC + methane, C -> C#CCCSC + CCCS: exchange of groups with methane | 15.4
C#CC(CCS)CSC + hydrogen peroxide, OO -> C#CC(CCS)CS(C)=O + water, O: oxidation of the sulfur atom with hydrogen peroxide | -218.1
C#CC(CF)CC[N+](=O)[O-] + hydrogen, [H][H] -> C=CC(CF)CC[N+](=O)[O-]: hydrogenation of the C#C bond to C=C | -174.1
C#CC(CF)CC[N+](=O)[O-] + 3 hydrogen, [H][H] -> C#CC(CF)CCN + 2 water, O: reduction of the nitro group with hydrogen | -433.7
C#CC(CO)CCCl -> C#CC(=C)CCCl + water, O: loss of water | 30.0
C#CC(CO)CCCl + chlorine, ClCl -> C#CC(Cl)(CO)CCCl + hydrogen chloride, Cl: chlorination of a saturated carbon | -112.8
C#CC(CS)CCOC(C)=O + methane, C -> C#CC(C)CS + ethyl acetate, CCOC(C)=O: exchange of groups with methane | 9.2
C#CC(CS)CCOC(C)=O + hydrogen, [H][H] -> C=CC(CS)CCOC(C)=O: hydrogenation of the C#C bond to C=C | -168.5
C#CCC(CCC#N)C(C)=O + hydrogen cyanide, C#N -> C#CCC(CCC#N)C(C)(O)C#N: addition of hydrogen cyanide to the carbonyl group | -36.6
C#CCC(CCC#N)C(C)=O + chlorine, ClCl -> C#CCC(CC(Cl)C#N)C(C)=O + hydrogen chloride, Cl: chlorination of a saturated carbon | -98.6